## Calculated bond lengths and angles (gas phase, atoms numbered as in the SMILES, hydrogens last)

### CC(C)(C)[C@H]1CCN(c2ccccc2)C(=O)C1

bond	length (Å)
C1-C2	1.529
C2-C3	1.529
C2-C4	1.530
C2-C5	1.547
C5-C6	1.522
C6-C7	1.513
C7-N8	1.463
N8-C9	1.424
C9:C10	1.394
C10:C11	1.392
C11:C12	1.388
C12:C13	1.392
C13:C14	1.388
N8-C15	1.377
C15=O16	1.218
C15-C17	1.519
C17-C5	1.524
C14:C9	1.396

angle	value (degrees)
C1-C2-C3	109.1
C1-C2-C4	107.9
C1-C2-C5	109.8
C3-C2-C4	108.8
C3-C2-C5	111.9
C4-C2-C5	109.1
C2-C5-C6	114.5
C2-C5-C17	113.8
C6-C5-C17	106.8
C5-C6-C7	109.6
C6-C7-N8	112.2
C7-N8-C9	116.7
C7-N8-C15	122.4
C9-N8-C15	120.1

### CC(C)(C)N1CC[C@H](Br)CC1=O

bond	length (Å)
C1-C2	1.529
C2-C3	1.529
C2-C4	1.529
C2-N5	1.499
N5-C6	1.467
C6-C7	1.515
C7-C8	1.508
C8-Br9	1.963
C8-C10	1.507
C10-C11	1.521
C11=O12	1.221
C11-N5	1.369

angle	value (degrees)
C1-C2-C3	106.7
C1-C2-C4	111.5
C1-C2-N5	110.2
C3-C2-C4	108.5
C3-C2-N5	110.4
C4-C2-N5	109.5
C2-N5-C6	117.0
C2-N5-C11	118.0
C6-N5-C11	121.3
N5-C6-C7	114.0
C6-C7-C8	111.8
C7-C8-Br9	110.3
C7-C8-C10	108.6
Br9-C8-C10	109.8

### CC(C)(C)N1CC[C@H](C(=O)O)CC1=O

bond	length (Å)
C1-C2	1.529
C2-C3	1.529
C2-C4	1.528
C2-N5	1.499
N5-C6	1.467
C6-C7	1.514
C7-C8	1.511
C8-C9	1.505
C9=O10	1.203
C9-O11	1.349
C8-C12	1.524
C12-C13	1.521
C13=O14	1.222
C13-N5	1.368

angle	value (degrees)
C1-C2-C3	111.3
C1-C2-C4	108.3
C1-C2-N5	109.7
C3-C2-C4	106.9
C3-C2-N5	110.1
C4-C2-N5	110.6
C2-N5-C6	117.8
C2-N5-C13	118.2
C6-N5-C13	121.3
N5-C6-C7	113.8
C6-C7-C8	109.7
C7-C8-C9	112.2
C7-C8-C12	107.5
C9-C8-C12	110.3

### CC(C)(C)N1CC[C@H](C=O)CC1=O

bond	length (Å)
C1-C2	1.529
C2-C3	1.528
C2-C4	1.529
C2-N5	1.499
N5-C6	1.468
C6-C7	1.515
C7-C8	1.509
C8-C9	1.505
C9=O10	1.207
C8-C11	1.523
C11-C12	1.521
C12=O13	1.222
C12-N5	1.368

angle	value (degrees)
C1-C2-C3	108.3
C1-C2-C4	111.3
C1-C2-N5	109.6
C3-C2-C4	106.8
C3-C2-N5	110.6
C4-C2-N5	110.1
C2-N5-C6	117.5
C2-N5-C12	118.1
C6-N5-C12	121.4
N5-C6-C7	114.0
C6-C7-C8	110.0
C7-C8-C9	113.5
C7-C8-C11	107.7
C9-C8-C11	109.9

### CC(C)(C)N1CC[C@H](Cc2ccccc2)CC1=O

bond	length (Å)
C1-C2	1.530
C2-C3	1.529
C2-C4	1.529
C2-N5	1.497
N5-C6	1.467
C6-C7	1.514
C7-C8	1.514
C8-C9	1.530
C9-C10	1.504
C10:C11	1.396
C11:C12	1.389
C12:C13	1.392
C13:C14	1.390
C14:C15	1.392
C8-C16	1.517
C16-C17	1.519
C17=O18	1.223
C17-N5	1.370
C15:C10	1.394

angle	value (degrees)
C1-C2-C3	106.8
C1-C2-C4	111.2
C1-C2-N5	110.2
C3-C2-C4	108.3
C3-C2-N5	110.6
C4-C2-N5	109.7
C2-N5-C6	117.5
C2-N5-C17	118.3
C6-N5-C17	121.0
N5-C6-C7	113.9
C6-C7-C8	110.5
C7-C8-C9	113.1
C7-C8-C16	106.7
C9-C8-C16	111.3

### CC(C)(C)N1CC[C@H](Cl)CC1=O

bond	length (Å)
C1-C2	1.528
C2-C3	1.528
C2-C4	1.529
C2-N5	1.499
N5-C6	1.466
C6-C7	1.515
C7-C8	1.509
C8-Cl9	1.800
C8-C10	1.508
C10-C11	1.521
C11=O12	1.222
C11-N5	1.369

angle	value (degrees)
C1-C2-C3	108.5
C1-C2-C4	106.8
C1-C2-N5	110.4
C3-C2-C4	111.5
C3-C2-N5	109.5
C4-C2-N5	110.1
C2-N5-C6	117.1
C2-N5-C11	118.0
C6-N5-C11	121.2
N5-C6-C7	113.9
C6-C7-C8	111.4
C7-C8-Cl9	110.1
C7-C8-C10	108.5
Cl9-C8-C10	109.8